Calculated positions (Å) and forces (kcal/mol/Å, ±0.2), a distorted molecule. Atoms in the order of the SMILES, hydrogens last

C=C/C=C(\F)C(=O)Br

Energy above the relaxed shape: 35.7 kcal/mol

atom x y z Fx Fy Fz
C1 2.169 -0.602 1.191 -84.4 175.1 -69.8
C2 0.915 -0.752 0.703 19.3 -60.1 -20.2
C3 0.073 0.240 -0.021 17.9 -29.9 51.5
C4 -1.107 -0.073 -0.534 -28.3 -120.0 -11.0
F5 -1.576 -1.470 -0.594 34.1 67.7 6.8
C6 -2.085 0.718 -1.163 -114.0 31.2 -52.4
O7 -3.192 0.447 -1.686 103.0 12.6 47.1
Br8 -1.537 2.593 -1.033 -9.8 8.7 -8.1
H9 2.497 0.498 1.078 -1.3 -37.1 10.7
H10 2.845 -1.153 1.626 63.9 -84.8 47.7
H11 0.676 -1.842 0.626 -19.2 27.5 1.7
H12 0.175 1.292 0.129 18.8 8.9 -4.0

Bond to hydrogen, length, relaxed length, force on H away from its neighbour:
C1–H9 1.153 1.082 -36.8
C1–H10 0.975 1.079 113.6
C2–H11 1.119 1.080 -22.8
C3–H12 1.068 1.079 10.0